# Geometry (computed, isolated molecules, Å, at the energy minimum)

23
C8H13NO
H -3.118 1.101 -1.562
C 0.840 0.044 0.210
H -1.118 2.774 0.547
H -2.690 1.925 0.512
H 2.683 -1.065 -0.227
H -0.002 -2.586 -0.208
C 1.345 1.107 1.059
H -1.311 1.257 1.411
H 2.118 0.769 1.775
H -1.813 0.419 -2.551
C 1.069 -2.540 -0.076
C -0.208 0.165 -0.663
H -0.271 -0.559 -1.470
N -1.240 1.029 -0.647
H 1.630 -3.251 -0.662
C -1.607 1.803 0.517
H -1.903 2.163 -2.289
C -2.064 1.189 -1.825
H 2.486 -2.668 1.635
O 1.064 2.296 0.998
C 1.682 -1.189 0.169
H 0.846 -1.990 2.057
C 1.580 -2.193 1.292

Structure: CN(C)/C=C(\C=O)C1CC1